Calculated conformers of CS(=O)(=O)[C@H]1CS[C@@H](N)c2cccnc21 (gas phase, atoms numbered as in the SMILES, hydrogens last, from a machine-learned potential, ±0.1 kcal/mol):

| conformer | shape | energy above the lowest (kcal/mol) |
| --- | --- | --- |
| 1 | C1-S2-C5-C6 172°; S7-C8-N9-H23 -48°; hydrogen bond N9-H···O4 2.20 Å | 0.00 |
| 2 | C1-S2-C5-C6 156°; S7-C8-N9-H23 60°; hydrogen bond N9-H···O3 2.21 Å | 1.65 |
| 3 | C1-S2-C5-C6 158°; S7-C8-N9-H23 -71° | 3.08 |
| 4 | C1-S2-C5-C6 -98°; S7-C8-N9-H23 58° | 3.72 |